Computed forces (±9 kJ/mol/nm), one bond to hydrogen stretched or pressed. Atoms in the order of the SMILES, hydrogens last

molecule                     bond     relaxed length (nm)  length (nm)  force on H, away from its neighbour (kJ/mol/nm)  energy above the relaxed shape (kJ/mol)
C=C[C@H](N/C=C\C(F)F)C(C)=O  C11–H22  0.1090               0.1307       -3827                                            51.0